Distorted molecules: calculated positions (Å) and forces (eV/Å, ±0.009); atoms in the order of the SMILES, hydrogens last

COC(=O)[C@H]1NC(=O)[C@H]1SC:

Energy above the relaxed shape: 2.655 eV

C1: at (0.252, 2.866, 0.433); force (5.905, 0.553, 1.200)
O2: at (0.186, 1.756, -0.475); force (7.873, 7.870, -1.324)
C3: at (-0.672, 1.001, -0.312); force (-11.700, -8.990, 6.137)
O4: at (-1.540, 0.986, 0.732); force (3.683, 0.435, -4.823)
C5: at (-0.697, -0.229, -1.204); force (0.793, -0.109, 3.572)
N6: at (0.156, -0.337, -2.298); force (-1.383, 3.865, -3.158)
C7: at (1.037, -1.149, -1.780); force (4.759, -2.790, -0.179)
O8: at (2.135, -1.514, -2.215); force (-2.037, 0.551, 1.118)
C9: at (0.187, -1.415, -0.526); force (-0.525, -0.880, 0.796)
S10: at (1.016, -1.246, 1.090); force (0.700, 0.337, -1.106)
C11: at (-0.294, -1.773, 2.202); force (-0.024, -0.353, -1.770)
H12: at (1.165, 3.508, 0.031); force (-2.428, -1.024, 0.508)
H13: at (-0.641, 3.342, 0.577); force (-2.222, 1.158, -0.283)
H14: at (0.635, 2.591, 1.479); force (-0.778, -0.401, -1.643)
H15: at (-1.664, -0.556, -1.251); force (-2.562, -0.558, -0.788)
H16: at (0.300, 0.480, -2.925); force (0.216, -1.438, 0.310)
H17: at (-0.335, -2.432, -0.485); force (0.535, 1.441, -0.440)
H18: at (0.194, -1.863, 3.166); force (-0.638, 0.212, 0.176)
H19: at (-0.664, -2.715, 1.799); force (0.206, -0.394, 0.515)
H20: at (-1.081, -1.072, 1.981); force (-0.374, 0.514, 1.183)

C=C([SiH3])CO/C=C/C(F)F:

Energy above the relaxed shape: 0.245 eV

C1: at (-2.825, 0.014, 1.395); force (-0.133, -0.101, 0.105)
C2: at (-1.641, -0.539, 1.114); force (0.099, 0.923, -0.531)
Si3: at (-1.249, -2.296, 1.615); force (0.143, 0.089, -0.101)
C4: at (-0.618, 0.334, 0.379); force (2.284, -4.731, 2.806)
O5: at (0.009, -0.573, -0.576); force (-0.348, 0.840, 0.055)
C6: at (1.042, -0.046, -1.255); force (-0.005, -0.113, -0.069)
C7: at (1.564, 1.177, -1.131); force (0.039, 0.031, -0.027)
C8: at (2.715, 1.557, -1.976); force (-0.001, 0.013, 0.026)
F9: at (3.788, 1.900, -1.205); force (-0.005, -0.003, -0.008)
F10: at (2.426, 2.664, -2.719); force (-0.003, 0.005, -0.010)
H11: at (-3.587, -0.525, 1.941); force (-0.024, 0.014, 0.029)
H12: at (-3.066, 1.028, 1.094); force (-0.023, -0.007, -0.008)
H13: at (-2.319, -2.752, 2.522); force (-0.009, 0.031, -0.002)
H14: at (0.052, -2.332, 2.313); force (-0.007, -0.012, 0.006)
H15: at (-1.183, -3.192, 0.446); force (-0.009, 0.009, 0.015)
H16: at (0.194, 0.570, 1.122); force (-0.726, 0.250, -0.668)
H17: at (-1.002, 1.157, -0.054); force (-1.312, 2.753, -1.618)
H18: at (1.438, -0.760, -1.966); force (0.029, 0.014, 0.021)
H19: at (1.200, 1.921, -0.440); force (0.006, 0.000, -0.016)
H20: at (3.031, 0.769, -2.657); force (0.006, -0.006, -0.004)

CO[C@](N)(O)C[C@H]1CO1:

Energy above the relaxed shape: 7.088 eV

C1: at (2.102, 0.935, -0.327); force (4.035, 3.240, 6.601)
O2: at (0.820, 0.851, 0.409); force (2.695, -3.542, -2.138)
C3: at (0.532, -0.516, 0.144); force (-3.938, -2.244, 0.366)
N4: at (1.590, -1.429, 0.614); force (-1.055, 1.474, 0.846)
O5: at (0.318, -1.098, -1.323); force (3.910, 0.239, 4.116)
C6: at (-0.998, -0.648, 0.885); force (7.139, -1.330, 2.042)
C7: at (-1.798, 0.350, 0.403); force (-9.832, -4.397, -1.055)
C8: at (-2.015, 1.329, -0.526); force (6.681, 6.513, -1.754)
O9: at (-2.045, 0.163, -1.153); force (-0.410, -1.150, -1.913)
H10: at (3.161, 0.170, 0.004); force (-3.500, 2.455, -0.075)
H11: at (2.349, 2.042, -0.112); force (0.089, -1.890, -1.245)
H12: at (1.963, 0.573, -1.218); force (-0.887, -0.962, -5.312)
H13: at (1.237, -2.342, 0.600); force (-0.759, -1.870, -1.673)
H14: at (1.512, -1.423, 1.622); force (0.650, 1.296, 0.766)
H15: at (-0.411, -0.724, -1.723); force (-2.742, 1.701, -0.805)
H16: at (-1.255, -1.734, 0.777); force (-0.464, 1.393, 0.312)
H17: at (-0.828, -0.230, 1.940); force (0.180, -1.608, -0.735)
H18: at (-2.985, -0.118, 0.423); force (2.577, 1.268, 1.826)
H19: at (-0.724, 1.837, -0.644); force (-4.077, -0.520, -0.197)
H20: at (-2.797, 2.068, -0.528); force (-0.291, -0.068, 0.026)

C#CCCC(N)N:

Energy above the relaxed shape: 0.301 eV

C1: at (1.233, -1.999, -2.131); force (-3.784, 1.163, 2.634)
C2: at (0.239, -1.691, -1.441); force (2.437, -0.605, -1.716)
C3: at (-0.930, -1.239, -0.632); force (2.285, 1.370, -0.577)
C4: at (-0.846, 0.303, -0.328); force (-0.967, -1.709, 0.097)
C5: at (0.267, 0.677, 0.622); force (0.480, 0.280, -2.249)
N6: at (0.291, 2.142, 0.680); force (0.494, 0.097, 0.920)
N7: at (0.044, 0.061, 1.863); force (-0.076, 0.210, 2.306)
H8: at (2.048, -2.320, -2.688); force (0.794, -0.280, -0.553)
H9: at (-1.803, -1.465, -1.176); force (-1.142, -0.207, -0.511)
H10: at (-0.904, -1.770, 0.284); force (-0.189, -0.511, 0.931)
H11: at (-0.802, 0.824, -1.260); force (0.269, 0.455, -0.572)
H12: at (-1.806, 0.549, 0.122); force (-0.051, 0.258, 0.192)
H13: at (1.198, 0.261, 0.172); force (-0.313, 0.164, 0.490)
H14: at (0.405, 2.552, -0.238); force (0.150, -0.050, 0.070)
H15: at (1.076, 2.432, 1.281); force (-0.494, 0.011, -0.572)
H16: at (0.884, 0.125, 2.454); force (-0.593, -0.105, -0.340)
H17: at (-0.702, 0.577, 2.374); force (0.698, -0.539, -0.552)

CO[C@](O)(C[S@@](C)=O)SC:

Energy above the relaxed shape: 3.730 eV

C1: at (0.241, -1.894, 1.586); force (-4.693, 3.702, -1.801)
O2: at (0.731, -0.606, 1.148); force (-2.631, 0.435, -2.405)
C3: at (-0.408, 0.147, 0.255); force (2.256, -1.166, 1.950)
O4: at (-1.166, -0.732, -0.519); force (0.026, 1.638, 2.525)
C5: at (0.488, 1.137, -0.521); force (-3.731, 3.836, 1.284)
S6: at (1.170, 0.631, -2.000); force (3.415, -1.689, -1.186)
C7: at (2.783, -0.111, -1.287); force (-6.025, -2.620, 2.486)
O8: at (0.473, -0.604, -2.481); force (-0.432, 0.155, -0.176)
S9: at (-1.342, 1.125, 1.571); force (-0.428, -0.967, -1.981)
C10: at (-2.922, 1.505, 0.523); force (4.687, -8.018, -1.819)
H11: at (-0.481, -1.684, 2.367); force (-0.775, -0.142, -0.051)
H12: at (-0.195, -2.553, 0.847); force (0.338, 0.088, -0.336)
H13: at (0.988, -2.205, 2.085); force (5.504, -3.123, 2.997)
H14: at (-0.638, -0.941, -1.293); force (0.633, -0.127, -1.011)
H15: at (1.190, 1.816, 0.126); force (-1.272, -1.667, -1.138)
H16: at (-0.391, 1.930, -0.931); force (2.267, -1.667, 1.000)
H17: at (3.213, 0.570, -0.688); force (2.146, 2.582, 1.447)
H18: at (2.330, -0.914, -0.451); force (1.105, 1.837, -2.471)
H19: at (3.257, -0.574, -2.058); force (1.616, -0.979, -1.958)
H20: at (-2.592, 1.923, -0.327); force (0.566, 2.152, -2.691)
H21: at (-3.306, 0.463, 0.304); force (0.186, 1.405, 0.194)
H22: at (-3.396, 1.915, 1.212); force (-4.756, 4.335, 5.141)

N#C[C@](N)(COc1ccccc1)C1CCC1:

Energy above the relaxed shape: 10.424 eV

N1: at (-0.943, 3.209, -0.722); force (-2.705, 7.047, -6.332)
C2: at (-0.594, 2.433, -0.042); force (1.775, -6.299, 5.221)
C3: at (-0.429, 1.487, 1.000); force (2.058, -5.366, 2.616)
N4: at (-0.156, 2.044, 2.292); force (8.120, -5.616, -3.931)
C5: at (0.867, 0.541, 0.799); force (-0.236, 8.486, -9.928)
O6: at (0.642, -0.017, -0.585); force (-0.724, 0.355, 0.860)
C7: at (1.529, -0.881, -1.221); force (7.291, 12.673, 30.021)
C8: at (1.319, -1.287, -2.200); force (-8.740, -13.641, -33.254)
C9: at (2.150, -2.197, -2.955); force (4.676, -0.238, 3.333)
C10: at (3.478, -2.588, -2.367); force (-8.379, 5.694, 3.622)
C11: at (3.819, -2.098, -1.097); force (-8.001, 3.883, -1.996)
C12: at (2.769, -1.140, -0.599); force (4.608, -1.259, 3.660)
C13: at (-1.588, 0.423, 1.270); force (-0.576, 3.065, -2.401)
C14: at (-2.217, -0.198, 0.021); force (-3.433, 6.806, 0.714)
C15: at (-3.702, 0.081, 0.855); force (5.806, -0.919, 0.217)
C16: at (-2.933, 1.059, 1.660); force (0.808, 4.526, 0.317)
H17: at (0.542, 2.712, 2.204); force (1.867, 1.308, -0.014)
H18: at (-0.820, 2.460, 2.624); force (-9.807, 5.555, 4.721)
H19: at (0.944, -0.180, 1.372); force (0.744, -6.357, 6.102)
H20: at (1.797, 1.209, 0.584); force (-1.338, -1.117, 1.368)
H21: at (0.338, -1.114, -2.853); force (1.832, 0.101, 1.909)
H22: at (2.051, -2.547, -3.940); force (-1.010, -0.081, -1.023)
H23: at (4.119, -3.091, -2.802); force (5.615, -5.117, -4.735)
H24: at (4.666, -2.210, -0.598); force (3.509, -0.636, 1.982)
H25: at (3.068, -0.648, 0.476); force (-1.073, -1.172, -2.822)
H26: at (-1.352, -0.276, 2.003); force (1.148, -1.082, 1.152)
H27: at (-2.159, -1.131, -0.222); force (1.127, -5.508, -1.340)
H28: at (-2.077, 0.503, -0.908); force (-0.534, -1.369, 1.785)
H29: at (-3.934, -0.707, 1.479); force (-0.200, -2.274, 0.961)
H30: at (-4.531, 0.369, 0.442); force (-4.382, 1.809, -2.870)
H31: at (-3.080, 1.281, 2.740); force (-0.300, -0.777, -0.495)
H32: at (-3.047, 2.179, 1.210); force (0.456, -2.480, 0.575)

CCN(C)/C=C\Oc1ccccc1:

Energy above the relaxed shape: 4.171 eV

C1: at (1.194, -1.727, -0.088); force (0.685, 0.601, -4.045)
C2: at (0.294, -1.975, 1.025); force (2.958, -5.162, -0.234)
N3: at (-0.995, -2.329, 0.777); force (-5.121, 1.098, -4.202)
C4: at (-1.088, -3.477, -0.099); force (-5.872, -3.288, 5.561)
C5: at (-1.843, -1.336, 0.097); force (-0.827, 2.756, 2.757)
C6: at (-1.743, 0.023, 0.429); force (-0.249, 0.876, -2.653)
O7: at (-0.555, 0.634, 0.920); force (-1.170, -0.494, -0.090)
C8: at (-0.003, 1.734, 0.280); force (-1.626, -1.156, -0.988)
C9: at (-0.164, 2.006, -1.105); force (-1.045, -2.703, 0.240)
C10: at (0.594, 3.074, -1.600); force (-4.141, -1.923, -4.384)
C11: at (1.215, 3.968, -0.813); force (1.743, 0.665, -4.110)
C12: at (1.365, 3.581, 0.429); force (2.994, 2.792, 5.190)
C13: at (0.767, 2.549, 1.067); force (-0.460, -1.536, 2.358)
H14: at (1.296, -2.603, -0.850); force (-0.371, 1.323, 1.412)
H15: at (0.751, -0.855, -0.694); force (1.205, -0.962, 0.689)
H16: at (2.219, -1.546, 0.263); force (-0.407, 0.353, -0.196)
H17: at (0.628, -2.984, 1.398); force (0.472, 0.951, 0.603)
H18: at (0.435, -1.305, 1.740); force (0.096, 2.909, 3.108)
H19: at (-0.800, -4.372, 0.518); force (0.483, 0.661, -1.023)
H20: at (-2.351, -3.706, -0.076); force (3.270, 0.485, -0.391)
H21: at (-0.867, -3.525, -1.076); force (1.548, 0.470, -3.304)
H22: at (-2.906, -1.580, -0.288); force (2.143, -0.174, 0.736)
H23: at (-2.521, 0.803, -0.009); force (1.660, -1.803, 1.041)
H24: at (-0.860, 1.186, -1.754); force (2.255, 2.679, 1.658)
H25: at (0.378, 3.166, -2.716); force (0.983, 0.477, 1.437)
H26: at (1.893, 4.658, -1.340); force (-0.645, 0.174, 0.833)
H27: at (2.068, 4.252, 0.980); force (-0.703, -0.785, 0.156)
H28: at (0.844, 2.282, 2.191); force (0.139, 0.716, -2.155)

C=C[C@H](O)/C=C\C(=O)C(=O)OC:

Energy above the relaxed shape: 0.658 eV

C1: at (-2.095, -1.378, -3.105); force (0.003, -0.010, -0.006)
C2: at (-1.515, -1.120, -1.935); force (0.016, -0.006, -0.029)
C3: at (-1.869, 0.059, -1.064); force (0.187, -0.040, 0.208)
O4: at (-3.027, 0.748, -1.506); force (0.078, 0.039, 0.004)
C5: at (-0.761, 1.068, -1.116); force (2.778, 1.228, 0.908)
C6: at (0.443, 1.192, -0.393); force (-7.864, -7.700, 0.483)
C7: at (0.663, 0.105, 0.661); force (0.752, 1.211, -0.493)
O8: at (0.084, -0.950, 0.814); force (-0.045, 0.602, -0.422)
C9: at (1.828, 0.486, 1.591); force (-0.067, -0.223, 0.164)
O10: at (2.544, 1.434, 1.388); force (0.016, 0.042, -0.031)
O11: at (1.939, -0.355, 2.608); force (0.094, 0.012, 0.100)
C12: at (3.020, -0.055, 3.503); force (-0.019, -0.033, 0.006)
H13: at (-1.803, -2.240, -3.688); force (-0.006, 0.018, 0.020)
H14: at (-2.864, -0.734, -3.507); force (0.006, 0.003, -0.003)
H15: at (-0.736, -1.759, -1.541); force (0.006, -0.003, 0.012)
H16: at (-1.995, -0.297, -0.038); force (-0.009, -0.006, -0.010)
H17: at (-3.756, 0.125, -1.499); force (-0.001, -0.021, 0.010)
H18: at (-0.922, 1.845, -1.854); force (-0.216, -0.008, -0.112)
H19: at (1.072, 1.896, -0.506); force (4.288, 4.878, -0.809)
H20: at (2.973, -0.813, 4.276); force (0.005, 0.008, -0.005)
H21: at (2.892, 0.938, 3.924); force (0.001, 0.002, 0.000)
H22: at (3.967, -0.101, 2.972); force (-0.003, 0.003, 0.003)